Calculated tautomeric equilibria (gas phase, 298.15 K, ±0.5 kcal/mol)

tautomer A: tautomer B | ΔH (A to B) (kcal/mol) | ΔG (A to B) (kcal/mol) | B at equilibrium (%)
- C#CC=CC(=O)CCC: C#CC=CC(O)=CCC | 7.1 | 7.8 | <1
- COOCC(=O)CNC(C)=O: COOC=C(O)CN=C(C)O | 23.4 | 24.4 | <1
- COOCC(=O)CNC(C)=O: C=C(O)NCC(O)=COOC | 34.2 | 35.7 | <1
- COOCC(=O)CNC(C)=O: COOCC(O)=CN=C(C)O | 16.8 | 17.6 | <1
- COOCC(=O)CNC(C)=O: COOCC(O)=CNC(C)=O | 6.4 | 6.9 | <1
- CS(=O)(=O)COC(=O)CC#N: CS(=O)(=O)COC(O)=CC#N | 15.6 | 16.4 | <1
- COc1cc(F)[nH]n1: COc1cc(F)n[nH]1 | -0.9 | -0.9 | 82
- CC(=O)CNCC(C)C: CC(O)=CNCC(C)C | 6.7 | 7.4 | <1
- CC(=O)CNCC(C)C: C=C(O)CNCC(C)C | 9.3 | 10.4 | <1
- CC(=O)OCC(N)CCN: C=C(O)OCC(N)CCN | 25.6 | 27.4 | <1
- NN1CC(C2CC2)CC1=O: NN1CC(C2CC2)C=C1O | 24.1 | 24.9 | <1
- O=C(C=CC1CC1)COc1ccccc1: OC(=CC=C1CC1)COc1ccccc1 | 17.6 | 17.2 | <1
- O=C(C=CC1CC1)COc1ccccc1: O=C(CC=C1CC1)COc1ccccc1 | 11.8 | 11.8 | <1
- O=C(C=CC1CC1)COc1ccccc1: OC(=COc1ccccc1)CC=C1CC1 | 20.5 | 20.2 | <1
- O=C(C=CC1CC1)COc1ccccc1: OC(C=CC1CC1)=COc1ccccc1 | 7.6 | 7.3 | <1
- C=C(C)CC(=N)CO: C=C(C)CC(N)C=O | -0.3 | -0.6 | 72
- C=C(C)CC(=N)CO: C=C(C)C=C(N)CO | 2.0 | 2.2 | 2
- C=C(C)CC(=N)CO: C=C(C)CC(N)=CO | 2.6 | 2.3 | 2
- CC(=O)C1(C(O)c2nnc(C#N)[nH]2)CCCO1: CC(=O)C1(C(O)c2nc(C#N)n[nH]2)CCCO1 | -6.1 | -6.1 | >99
- CC(=O)C1(C(O)c2nnc(C#N)[nH]2)CCCO1: C=C(O)C1(C(O)c2n[nH]c(C#N)n2)CCCO1 | 10.4 | 10.6 | <1
- CC(=O)C1(C(O)c2nnc(C#N)[nH]2)CCCO1: C=C(O)C1(C(O)c2nc(C#N)n[nH]2)CCCO1 | 4.0 | 4.6 | <1
- CC(=O)C1(C(O)c2nnc(C#N)[nH]2)CCCO1: CC(=O)C1(C(O)c2n[nH]c(C#N)n2)CCCO1 | -1.7 | -1.9 | 96
- O=C(CO)Nc1cccc(Cl)c1: OCC(O)=Nc1cccc(Cl)c1 | 11.1 | 11.8 | <1
- O=C(CO)Nc1cccc(Cl)c1: OC=C(O)Nc1cccc(Cl)c1 | 23.0 | 23.5 | <1
- O=C(CO)Nc1cccc(Cl)c1: O=CC(O)Nc1cccc(Cl)c1 | 16.4 | 16.9 | <1
- O=C(C=CCS)CF: OC(C=CCS)=CF | 7.0 | 7.7 | <1